Enthalpies of homolysis (computed, gas phase, 298.15 K, ±2 kJ/mol)

**O=CCOC(=O)c1cccc([N+](=O)[O-])c1**

bond	radicals formed	enthalpy of homolysis (kJ/mol)
C-C	[CH]=O + [CH2]OC(=O)c1cccc([N+](=O)[O-])c1	338
C-O	[CH2]C=O + [O]C(=O)c1cccc([N+](=O)[O-])c1	340
C-O	[O]CC=O + O=[C]c1cccc([N+](=O)[O-])c1	423
C-C	O=[C]OCC=O + O=[N+]([O-])c1c[c]ccc1	456
C-H	O=[C]COC(=O)c1cccc([N+](=O)[O-])c1 + [H]	375
C-H	O=C[CH]OC(=O)c1cccc([N+](=O)[O-])c1 + [H]	373
C-H	O=CCOC(=O)c1[c]ccc([N+](=O)[O-])c1 + [H]	480
C-H	O=CCOC(=O)c1c[c]cc([N+](=O)[O-])c1 + [H]	476
C-H	O=CCOC(=O)c1cc[c]c([N+](=O)[O-])c1 + [H]	484
C-H	O=CCOC(=O)c1[c]c([N+](=O)[O-])ccc1 + [H]	488
C-N	O=CCOC(=O)c1c[c]ccc1 + O=[N+][O-]	305

**N#COCc1cnc[nH]1**

bond	radicals formed	enthalpy of homolysis (kJ/mol)
C-O	[C]#N + [O]Cc1cnc[nH]1	461
C-O	N#C[O] + [CH2]c1cnc[nH]1	223
C-C	[CH2]OC#N + [c]1cnc[nH]1	478
C-H	N#CO[CH]c1cnc[nH]1 + [H]	380
C-H	N#COCc1[c]nc[nH]1 + [H]	491
C-H	N#COCc1cn[c][nH]1 + [H]	491
N-H	N#COCC1=CN=C[N]1 + [H]	412